Computed bond dissociation enthalpies of CC1COCC2CCCCC12N(C)C (gas phase, 298.15 K, some bonds left out, ±2 kJ/mol):

bond: radicals formed | bond dissociation enthalpy (kJ/mol)
- C-H: [CH2]C1COCC2CCCCC12N(C)C + hydrogen atom, [H] | 432
- C-H: CC1COCC2CC[CH]CC12N(C)C + hydrogen atom, [H] | 425
- C-H: CC1COCC2C[CH]CCC12N(C)C + hydrogen atom, [H] | 416
- C-H: CC1COCC2CCC[CH]C12N(C)C + hydrogen atom, [H] | 415
- C-H: CC1COCC2[CH]CCCC12N(C)C + hydrogen atom, [H] | 413
- C-H: CC1[CH]OCC2CCCCC12N(C)C + hydrogen atom, [H] | 408
- C-H: CC1COC[C]2CCCCC21N(C)C + hydrogen atom, [H] | 403
- C-H: C[C]1COCC2CCCCC12N(C)C + hydrogen atom, [H] | 399
- C-H: CC1CO[CH]C2CCCCC12N(C)C + hydrogen atom, [H] | 398
- C-H: [CH2]N(C)C12CCCCC1COCC2C + hydrogen atom, [H] | 390
- C-C: methyl radical, [CH3] + CN(C)C12[CH]COCC1CCCC2 | 350
- C-N: CC1COCC2CCCC[C]12 + C[N]C | 283